Enthalpies of isomers, calculated (gas phase, 298.15 K)

**C3H5NO3 (±0.3 kcal/mol)**

isomer: enthalpy above the lowest of these (kcal/mol)
- O=NCCC(=O)O: 0.0
- C[C@H](N=O)C(=O)O: 2.6
- C[C@H](C=O)[N+](=O)[O-]: 30.2

**C11H13N5O3S (±0.9 kcal/mol)**

- CCOc1c(N)n[nH]c1CSc1cc(C(=O)O)ncn1: 0.0
- CC[C@H](C(N)=O)[C@H](c1ncon1)c1nsnc1C(C)=O: 0.3
- O=S(=O)(NCO)c1ccnc(CNc2cccnc2)n1: 7.1
- CN[C@H](OC(=O)c1cccnc1)c1nnsc1OCN: 22.9
- COC(=O)c1cc(C(C)C)c(OCc2nnsn2)nn1: 32.5